**Bonds broken and formed (calculated, gas phase, 298.15 K, bond dissociation enthalpies in kcal/mol, from a machine-learned potential, ±0.5 kcal/mol)**

CC(C)c1ncccc1Cl + CCl -> CC(C)(C)c1ncccc1Cl + Cl: ΔH -5.5 kcal/mol
  broken: C-H in CC(C)c1ncccc1Cl 90.5, C-Cl in CCl 83.6
  formed: C-C in CC(C)(C)c1ncccc1Cl 76.6, H-Cl in Cl 103.0